Distorted molecules: calculated forces (eV/Å, ±0.009) and positions (Å); atoms in the order of the SMILES, hydrogens last

N#C/C=C\c1cccc(C(N)=O)c1:

Energy above the relaxed shape: 0.584 eV

21
forces, positions
N 1.321 -0.349 -1.114 0.579 1.396 3.129
C -2.786 0.822 2.389 1.474 1.096 2.425
C 2.432 -0.591 -1.771 2.524 0.684 1.641
C 1.414 -1.073 -0.886 2.402 0.085 0.427
C -0.788 1.299 0.560 1.183 -0.319 -0.277
C 3.449 -0.092 0.601 1.185 -1.333 -1.245
C -3.401 -0.054 -0.298 0.081 -1.736 -1.880
C 2.546 -0.271 -0.650 -1.187 -1.125 -1.552
C -1.125 -0.314 -0.713 -1.193 -0.070 -0.641
C 3.501 0.378 2.545 -2.584 0.534 -0.413
N -2.320 0.736 0.043 -2.608 1.250 0.765
O -1.885 -0.127 -1.352 -3.488 0.396 -1.160
C -0.216 -1.915 -1.060 -0.019 0.370 -0.014
H -0.798 -0.048 -0.087 3.551 0.869 2.003
H -1.342 0.726 1.148 3.353 -0.262 -0.121
H -1.131 0.498 0.347 2.177 -1.806 -1.498
H 0.118 0.127 -0.001 0.092 -2.542 -2.602
H -0.506 0.033 0.304 -2.034 -1.402 -2.149
H 1.364 -0.496 -0.295 -3.545 1.623 1.028
H 0.013 -0.193 -0.316 -1.938 1.170 1.513
H 0.141 0.905 0.602 -0.073 1.166 0.666

Bond to hydrogen, length, relaxed length, force on H away from its neighbour:
C3–H14 1.105 1.079 -0.779
C4–H15 1.151 1.083 -1.874
C6–H16 1.128 1.082 -1.282
C7–H17 1.082 1.080 -0.093
C8–H18 1.073 1.080 0.222
N11–H19 1.042 1.004 -1.478
N11–H20 1.007 1.004 -0.211
C13–H21 1.048 1.078 1.070

O=C(O)C/C=C/C=N/S:

Energy above the relaxed shape: 1.190 eV

16
forces, positions
O 3.603 -18.347 5.677 2.677 -0.396 1.274
C -3.946 16.381 -5.160 2.472 0.595 0.965
O 0.762 1.278 -0.263 3.429 1.532 0.821
C -0.264 0.589 -0.223 1.108 1.160 0.662
C 0.080 0.033 0.010 0.067 0.102 0.527
C -0.010 -0.016 -0.008 -0.812 0.052 -0.480
C -0.029 -0.007 -0.031 -1.823 -0.984 -0.571
N 0.016 0.012 0.012 -2.654 -0.979 -1.550
S -0.012 -0.004 -0.007 -3.796 -2.233 -1.564
H -0.078 0.090 -0.039 4.263 1.108 1.059
H -0.074 0.015 0.017 1.171 1.781 -0.231
H -0.031 0.009 -0.014 0.870 1.835 1.490
H -0.025 -0.017 0.000 0.042 -0.658 1.300
H -0.001 -0.006 0.015 -0.804 0.789 -1.275
H 0.001 -0.001 0.006 -1.837 -1.743 0.215
H 0.008 -0.007 0.010 -4.404 -1.825 -2.680

Bond to hydrogen, length, relaxed length, force on H away from its neighbour:
O3–H10 0.965 0.965 -0.117
C4–H11 1.090 1.090 -0.010
C4–H12 1.094 1.094 0.002
C5–H13 1.084 1.084 0.012
C6–H14 1.084 1.084 -0.015
C7–H15 1.093 1.093 0.005
S9–H16 1.335 1.335 -0.014

N#CC[C@@H]1C[C@H]1/C=C\Cc1ccccc1:

Energy above the relaxed shape: 1.407 eV

30
forces, positions
N 0.075 -0.013 0.023 -3.168 0.986 1.123
C -0.079 0.018 -0.021 -2.122 0.734 1.548
C -0.021 -0.032 -0.010 -0.785 0.440 2.059
C 0.023 0.031 -0.011 0.271 1.362 1.488
C 0.012 -0.010 0.000 -0.007 2.799 1.172
C -0.002 0.000 0.005 0.189 1.811 0.050
C 0.000 -0.007 -0.008 1.416 1.820 -0.768
C 0.027 0.011 -0.040 1.596 1.040 -1.839
C 0.131 -0.003 -0.013 0.571 0.049 -2.331
C 0.413 0.664 -0.568 0.199 -1.017 -1.323
C 2.517 3.184 -2.696 -1.131 -1.391 -1.146
C -11.466 -2.827 1.164 -1.273 -2.337 -0.266
C 4.440 -1.492 2.032 -0.498 -3.031 0.502
C 0.897 -0.321 0.416 0.834 -2.660 0.341
C 0.084 0.002 0.006 1.178 -1.660 -0.562
H -0.001 0.002 0.003 -0.814 0.518 3.147
H 0.004 0.018 0.016 -0.552 -0.595 1.802
H 0.005 0.000 0.002 1.266 1.132 1.843
H -0.015 -0.013 -0.003 0.784 3.513 1.353
H -0.006 0.001 0.002 -1.010 3.169 1.329
H -0.006 0.005 0.004 -0.716 1.512 -0.463
H 0.007 0.007 0.008 2.212 2.488 -0.460
H -0.018 0.000 0.019 2.531 1.111 -2.382
H -0.002 0.012 0.011 0.951 -0.440 -3.231
H -0.022 0.013 0.002 -0.340 0.570 -2.634
H -0.135 -0.295 0.262 -1.906 -0.887 -1.711
H 3.348 0.857 -0.402 -2.522 -2.656 -0.115
H -0.320 0.160 -0.202 -0.765 -3.808 1.205
H 0.132 0.042 -0.012 1.607 -3.151 0.916
H -0.024 -0.013 0.007 2.214 -1.368 -0.673

Bond to hydrogen, length, relaxed length, force on H away from its neighbour:
C3–H16 1.091 1.091 0.003
C3–H17 1.092 1.092 -0.020
C4–H18 1.081 1.081 0.005
C5–H19 1.081 1.081 -0.020
C5–H20 1.081 1.081 0.006
C6–H21 1.082 1.082 0.002
C7–H22 1.084 1.084 0.012
C8–H23 1.084 1.084 -0.025
C9–H24 1.092 1.092 -0.015
C9–H25 1.092 1.092 0.024
C11–H26 1.083 1.083 -0.177
C12–H27 1.298 1.081 -3.479
C13–H28 1.081 1.081 -0.167
C14–H29 1.081 1.081 0.069
C15–H30 1.082 1.082 -0.027

C#CCC(=O)ON=C:

Energy above the relaxed shape: 9.224 eV

13
forces, positions
C 2.930 -0.954 6.925 -1.563 -0.548 -3.090
C -6.149 -3.587 -19.067 -1.123 -0.513 -1.734
C 2.507 -2.268 9.941 -0.643 -0.007 -0.679
C -10.584 -1.056 -10.832 0.924 -0.301 -0.330
O 3.943 -1.908 -2.902 1.554 -0.761 -1.181
O 8.739 2.867 15.800 1.189 -0.037 0.743
N -16.595 -3.978 -28.179 0.542 0.543 1.906
C 11.090 4.084 25.953 0.944 0.717 2.855
H 0.190 1.163 2.902 -1.691 -1.060 -4.144
H -0.815 4.769 0.561 -0.759 0.954 -0.503
H 1.745 1.217 -0.903 -1.325 -0.538 0.171
H -0.298 0.511 1.431 2.014 0.439 2.989
H 3.296 -0.858 -1.628 0.027 1.110 3.666

Bond to hydrogen, length, relaxed length, force on H away from its neighbour:
C1–H9 1.179 1.061 -3.121
C3–H10 0.984 1.090 4.855
C3–H11 1.212 1.090 -2.148
C8–H12 1.114 1.084 -0.242
C8–H13 1.286 1.079 -3.640

C=CCOC/C=C/OC(C)=O:

Energy above the relaxed shape: 0.295 eV

23
forces, positions
C -0.008 -0.014 -0.021 -2.652 0.780 -3.503
C 0.003 0.024 0.022 -2.394 1.324 -2.317
C 0.002 -0.013 -0.012 -1.827 0.594 -1.146
O -0.008 0.021 -0.003 -1.625 -0.763 -1.467
C 0.013 -0.045 -0.128 -1.105 -1.506 -0.378
C -0.328 0.838 2.467 0.319 -1.164 -0.073
C 3.537 -1.673 -6.061 0.627 -0.661 1.174
O -1.219 0.072 0.671 2.007 -0.392 1.358
C 0.300 -0.034 -0.202 2.301 0.160 2.570
C 0.016 -0.005 0.015 3.774 0.392 2.686
O -0.085 0.029 0.101 1.477 0.409 3.404
H 0.002 -0.005 0.003 -3.060 1.375 -4.306
H 0.000 0.006 0.003 -2.460 -0.267 -3.686
H 0.002 -0.007 -0.004 -2.592 2.376 -2.145
H -0.010 -0.002 -0.001 -0.884 1.064 -0.842
H 0.001 0.000 -0.002 -2.512 0.676 -0.291
H -0.012 -0.011 -0.003 -1.725 -1.357 0.513
H -0.022 -0.011 -0.001 -1.188 -2.549 -0.680
H 0.120 0.099 0.197 1.058 -1.316 -0.848
H -2.318 0.713 2.941 0.008 -0.481 1.930
H 0.002 0.008 0.003 4.294 -0.563 2.635
H -0.001 0.002 0.005 4.118 1.000 1.852
H 0.013 0.007 0.010 3.988 0.884 3.627

Bond to hydrogen, length, relaxed length, force on H away from its neighbour:
C1–H12 1.079 1.079 -0.006
C1–H13 1.080 1.080 -0.006
C2–H14 1.084 1.084 -0.008
C3–H15 1.097 1.097 -0.010
C3–H16 1.099 1.099 -0.002
C5–H17 1.096 1.096 0.003
C5–H18 1.089 1.089 0.012
C6–H19 1.082 1.082 -0.073
C7–H20 0.994 1.080 3.811
C10–H21 1.089 1.089 -0.006
C10–H22 1.088 1.088 -0.003
C10–H23 1.083 1.083 0.014

CN(C)NC(=O)NC(C)(C)C:

Energy above the relaxed shape: 10.010 eV

28
forces, positions
C 4.133 -5.196 3.027 0.566 -1.345 -2.587
N 1.906 16.654 6.845 0.098 -2.040 -1.445
C -7.626 -10.831 -2.065 -0.361 -3.144 -1.298
N -3.288 1.103 -2.683 0.912 -1.781 -0.129
C 3.866 -4.601 -0.002 0.951 -0.434 0.489
O -2.178 2.609 -0.335 1.998 -0.461 1.176
N -2.467 -4.178 0.161 -0.082 0.363 0.210
C 1.370 -5.215 2.896 -0.401 1.564 0.968
C -6.012 9.089 -2.830 -1.672 1.847 0.557
C 7.635 7.491 0.383 0.647 2.355 0.601
C 0.257 -8.585 -7.997 -0.365 1.422 2.778
H 0.925 1.516 -2.566 1.415 -2.109 -2.559
H -2.470 -0.072 -4.031 -0.112 -1.711 -3.212
H -0.245 1.791 0.144 0.937 -0.385 -2.472
H 1.219 -0.061 -0.217 -1.270 -3.347 -1.965
H -0.510 0.426 2.312 -0.849 -3.456 -0.432
H 2.349 -3.909 -0.964 0.357 -3.843 -1.433
H 2.187 -0.084 0.312 1.794 -2.023 -0.475
H 2.130 2.031 0.493 -0.904 -0.330 -0.087
H -0.882 -1.336 0.318 -2.508 1.330 0.913
H 1.041 -3.048 -0.018 -2.006 3.051 0.927
H 0.791 -2.146 1.518 -1.861 2.303 -0.530
H 1.209 0.019 -0.902 0.389 3.243 1.265
H -1.536 -1.487 1.455 0.922 2.839 -0.438
H -3.549 0.403 -0.621 1.813 2.028 0.956
H 1.220 -0.259 0.783 0.576 0.939 2.780
H -0.561 0.972 1.367 -1.070 0.585 2.776
H -0.914 6.901 3.220 -0.353 2.294 3.121

Bond to hydrogen, length, relaxed length, force on H away from its neighbour:
C1–H12 1.142 1.099 -0.389
C1–H13 0.992 1.089 4.254
C1–H14 1.036 1.088 1.588
C3–H15 1.146 1.089 -0.830
C3–H16 1.042 1.086 2.033
C3–H17 1.011 1.099 4.499
N4–H18 0.978 1.016 1.883
N7–H19 1.115 1.006 -2.963
C9–H20 1.045 1.092 1.474
C9–H21 1.303 1.088 -3.088
C9–H22 1.194 1.090 -2.327
C10–H23 1.138 1.091 -0.785
C10–H24 1.179 1.090 -2.251
C10–H25 1.262 1.087 -3.558
C11–H26 1.058 1.087 1.205
C11–H27 1.094 1.090 -0.385
C11–H28 0.937 1.090 7.588